Computed bond dissociation enthalpy by substituent (gas phase, 298.15 K, ±2 kJ/mol)

| substituent | molecule | product | bond dissociation enthalpy (kJ/mol) |
| --- | --- | --- | --- |
| hydroxymethyl | [N-]=[N+]=NCC(O)CCO | [N-]=[N+]=N[CH]C(O)CCO + [H] | 386.1 |
| carbamoyl | [N-]=[N+]=NCC(O)CC(N)=O | [N-]=[N+]=N[CH]C(O)CC(N)=O + [H] | 386.8 |
| H | CC(O)CN=[N+]=[N-] | CC(O)[CH]N=[N+]=[N-] + [H] | 387.2 |
| methyl | CCC(O)CN=[N+]=[N-] | CCC(O)[CH]N=[N+]=[N-] + [H] | 387.2 |
| benzyl | [N-]=[N+]=NCC(O)CCc1ccccc1 | [N-]=[N+]=N[CH]C(O)CCc1ccccc1 + [H] | 387.2 |
| acetamido | CC(=O)NCC(O)CN=[N+]=[N-] | CC(=O)NCC(O)[CH]N=[N+]=[N-] + [H] | 387.3 |
| nitro | [N-]=[N+]=NCC(O)C[N+](=O)[O-] | [N-]=[N+]=N[CH]C(O)C[N+](=O)[O-] + [H] | 387.7 |
| ethynyl | C#CCC(O)CN=[N+]=[N-] | C#CCC(O)[CH]N=[N+]=[N-] + [H] | 389.6 |

| substituent | molecule | product | bond dissociation enthalpy (kJ/mol) |
| --- | --- | --- | --- |
| H | CNC(=O)OCC(=O)O | CN[C]=O + [O]CC(=O)O | 420.2 |
| amino | NCNC(=O)OCC(=O)O | NCN[C]=O + [O]CC(=O)O | 421.2 |
| cyclopropyl | O=C(O)COC(=O)NCC1CC1 | [O]CC(=O)O + O=[C]NCC1CC1 | 421.2 |
| acetyl | CC(=O)CNC(=O)OCC(=O)O | CC(=O)CN[C]=O + [O]CC(=O)O | 421.5 |
| methoxycarbonyl | COC(=O)CNC(=O)OCC(=O)O | COC(=O)CN[C]=O + [O]CC(=O)O | 421.6 |
| carboxy | O=C(O)CNC(=O)OCC(=O)O | O=[C]NCC(=O)O + [O]CC(=O)O | 422.2 |
| formyl | O=CCNC(=O)OCC(=O)O | O=[C]NCC=O + [O]CC(=O)O | 422.5 |
| isopropyl | CC(C)CNC(=O)OCC(=O)O | CC(C)CN[C]=O + [O]CC(=O)O | 422.8 |
| tert-butyl | CC(C)(C)CNC(=O)OCC(=O)O | CC(C)(C)CN[C]=O + [O]CC(=O)O | 423.7 |
| vinyl | C=CCNC(=O)OCC(=O)O | C=CCN[C]=O + [O]CC(=O)O | 423.7 |
| carbamoyl | NC(=O)CNC(=O)OCC(=O)O | NC(=O)CN[C]=O + [O]CC(=O)O | 424.1 |
| acetoxy | CC(=O)OCNC(=O)OCC(=O)O | CC(=O)OCN[C]=O + [O]CC(=O)O | 424.2 |
| phenyl | O=C(O)COC(=O)NCc1ccccc1 | [O]CC(=O)O + O=[C]NCc1ccccc1 | 424.7 |
| mercapto | O=C(O)COC(=O)NCS | [O]CC(=O)O + O=[C]NCS | 425.3 |
| cyano | N#CCNC(=O)OCC(=O)O | N#CCN[C]=O + [O]CC(=O)O | 425.4 |
| trifluoromethyl | O=C(O)COC(=O)NCC(F)(F)F | [O]CC(=O)O + O=[C]NCC(F)(F)F | 425.6 |
| methylthio | CSCNC(=O)OCC(=O)O | CSCN[C]=O + [O]CC(=O)O | 425.9 |
| chloro | O=C(O)COC(=O)NCCl | [O]CC(=O)O + O=[C]NCCl | 426.9 |
| acetamido | CC(=O)NCNC(=O)OCC(=O)O | CC(=O)NCN[C]=O + [O]CC(=O)O | 427.0 |
| methylsulfonyl | CS(=O)(=O)CNC(=O)OCC(=O)O | CS(=O)(=O)CN[C]=O + [O]CC(=O)O | 433.5 |

| substituent | molecule | product | bond dissociation enthalpy (kJ/mol) |
| --- | --- | --- | --- |
| amino | NCC(=O)NCc1ccc(C(F)(F)F)cc1 | [CH2]N + O=[C]NCc1ccc(C(F)(F)F)cc1 | 349.0 |
| hydroxy | O=C(CO)NCc1ccc(C(F)(F)F)cc1 | O=[C]NCc1ccc(C(F)(F)F)cc1 + [CH2]O | 361.2 |
| carbamoyl | NC(=O)CC(=O)NCc1ccc(C(F)(F)F)cc1 | [CH2]C(N)=O + O=[C]NCc1ccc(C(F)(F)F)cc1 | 366.0 |
| H | CC(=O)NCc1ccc(C(F)(F)F)cc1 | [CH3] + O=[C]NCc1ccc(C(F)(F)F)cc1 | 372.3 |
| ethyl | CCCC(=O)NCc1ccc(C(F)(F)F)cc1 | [CH2]CC + O=[C]NCc1ccc(C(F)(F)F)cc1 | 372.6 |
| propargyl | C#CCCC(=O)NCc1ccc(C(F)(F)F)cc1 | C#CC[CH2] + O=[C]NCc1ccc(C(F)(F)F)cc1 | 378.1 |
| methoxymethyl | COCCC(=O)NCc1ccc(C(F)(F)F)cc1 | [CH2]COC + O=[C]NCc1ccc(C(F)(F)F)cc1 | 381.9 |